## Vibrations, computed (isolated molecules, harmonic)

### ON[C@]12CCC[C@H]1N[C@@](Cl)([C@@H](O)Oc1nnc[nH]1)CC2, C11H18ClN5O3

Frequencies (harmonic, cm-1): 26, 51, 59, 66, 94, 120, 144, 151, 179, 188, 204, 234, 266, 298, 302, 312, 320, 352, 373, 411, 434, 463, 495, 504, 525, 564, 591, 610, 627, 657, 672, 678, 705, 732, 775, 796, 825, 832, 837, 863, 902, 905, 918, 934, 947, 971, 982, 1012, 1017, 1039, 1047, 1051, 1064, 1067, 1085, 1101, 1104, 1146, 1166, 1188, 1194, 1200, 1235, 1248, 1252, 1256, 1270, 1295, 1308, 1315, 1339, 1348, 1353, 1355, 1372, 1376, 1385, 1391, 1421, 1462, 1478, 1481, 1488, 1498, 1502, 1518, 1526, 1552, 1567, 1615, 3051, 3053, 3054, 3064, 3070, 3093, 3097, 3098, 3106, 3111, 3124, 3129, 3282, 3324, 3480, 3589, 3678, 3840
Zero-point energy: 824.4 kJ/mol
Entropy at 298.15 K (vibrations below 60 cm^-1 counted as 60): 568.4 J/(mol K)
Rotational constants (GHz): 0.473, 0.260, 0.203

### C#Cc1coc(C(N)=O)n1, C6H4N2O2

Frequencies (harmonic, cm-1): 58, 114, 120, 214, 216, 261, 376, 447, 456, 547, 572, 614, 626, 646, 681, 690, 694, 796, 805, 974, 1008, 1102, 1159, 1214, 1273, 1306, 1431, 1579, 1592, 1620, 1788, 2187, 3307, 3464, 3602, 3748
Zero-point energy: 247.0 kJ/mol
Entropy at 298.15 K (vibrations below 60 cm^-1 counted as 60): 390.0 J/(mol K)
Rotational constants (GHz): 3.915, 0.797, 0.662

### COc1ccc([C@H]2CCC=C2C2CC2)cc1, C15H18O

Frequencies (harmonic, cm-1): 29, 42, 49, 76, 92, 139, 156, 186, 219, 265, 272, 294, 310, 365, 424, 458, 473, 492, 551, 568, 630, 643, 651, 741, 776, 792, 815, 826, 828, 842, 843, 873, 879, 924, 937, 947, 960, 975, 982, 1024, 1031, 1047, 1062, 1078, 1085, 1092, 1124, 1136, 1163, 1183, 1194, 1195, 1203, 1212, 1224, 1228, 1241, 1268, 1282, 1297, 1315, 1328, 1333, 1342, 1372, 1428, 1455, 1471, 1480, 1490, 1506, 1507, 1514, 1518, 1554, 1628, 1663, 1694, 2996, 3019, 3020, 3053, 3078, 3087, 3110, 3143, 3152, 3155, 3156, 3164, 3172, 3191, 3204, 3216, 3232, 3245
Zero-point energy: 769.7 kJ/mol
Entropy at 298.15 K (vibrations below 60 cm^-1 counted as 60): 509.4 J/(mol K)
Rotational constants (GHz): 0.960, 0.287, 0.256

### CP(C)COC(=N)CCN, C6H15N2OP

Frequencies (harmonic, cm-1): 21, 47, 66, 83, 123, 163, 185, 210, 217, 234, 267, 286, 352, 379, 429, 480, 586, 672, 693, 724, 737, 766, 827, 841, 848, 873, 886, 907, 926, 963, 971, 1023, 1037, 1105, 1116, 1166, 1241, 1298, 1315, 1322, 1335, 1347, 1375, 1399, 1422, 1459, 1461, 1470, 1477, 1481, 1482, 1502, 1668, 1700, 3033, 3035, 3048, 3062, 3066, 3100, 3114, 3118, 3124, 3126, 3137, 3141, 3495, 3530, 3580
Zero-point energy: 566.3 kJ/mol
Entropy at 298.15 K (vibrations below 60 cm^-1 counted as 60): 473.8 J/(mol K)
Rotational constants (GHz): 2.322, 0.544, 0.516

### C=Cc1nc(OCCC)n[nH]1, C7H11N3O

Frequencies (harmonic, cm-1): 47, 52, 101, 114, 147, 195, 225, 234, 299, 377, 438, 456, 476, 512, 612, 705, 743, 751, 791, 824, 905, 926, 963, 984, 1001, 1029, 1045, 1093, 1124, 1142, 1180, 1193, 1254, 1283, 1314, 1328, 1379, 1391, 1420, 1427, 1447, 1487, 1493, 1504, 1518, 1520, 1577, 1590, 1690, 3039, 3042, 3045, 3084, 3094, 3116, 3133, 3162, 3176, 3263, 3679
Zero-point energy: 479.4 kJ/mol
Entropy at 298.15 K (vibrations below 60 cm^-1 counted as 60): 435.2 J/(mol K)
Rotational constants (GHz): 3.316, 0.494, 0.444

### CC#CCC(OC)(OC)c1ccncc1, C12H15NO2

Frequencies (harmonic, cm-1): 9, 35, 39, 68, 98, 108, 133, 153, 181, 193, 213, 244, 275, 311, 316, 362, 379, 384, 388, 426, 460, 526, 637, 666, 676, 740, 767, 780, 837, 879, 896, 985, 1006, 1008, 1020, 1032, 1056, 1059, 1088, 1092, 1109, 1126, 1168, 1176, 1187, 1190, 1200, 1227, 1240, 1246, 1267, 1328, 1347, 1354, 1420, 1439, 1470, 1476, 1482, 1492, 1493, 1499, 1507, 1519, 1528, 1529, 1611, 1648, 2324, 3029, 3034, 3049, 3065, 3101, 3104, 3109, 3123, 3124, 3148, 3152, 3171, 3173, 3197, 3230
Zero-point energy: 651.6 kJ/mol
Entropy at 298.15 K (vibrations below 60 cm^-1 counted as 60): 529.7 J/(mol K)
Rotational constants (GHz): 0.663, 0.567, 0.373